Computed tautomers (isolated molecules, 298.15 K, ±0.5 kcal/mol):

tautomer A	tautomer B	ΔH (A to B) (kcal/mol)	ΔG (A to B) (kcal/mol)
CS(=O)(=O)C1CC(=C(N)O)CO1	CS(=O)(=O)C1CC(C(N)=O)CO1	-25.4	-24.7
CS(=O)(=O)C1CC(C(=N)O)CO1	CS(=O)(=O)C1CC(C(N)=O)CO1	-13.7	-13.4
CS(=O)(=O)C1CC(=CO)CO1	CS(=O)(=O)C1CC(C=O)CO1	-9.2	-9.1
CS(=O)(=O)C1CC(=[N+]([O-])O)CO1	CS(=O)(=O)C1CC([N+](=O)[O-])CO1	-12.7	-12.4
CS(=O)(=O)C1COC(=C(O)N=[N+]=[N-])C1	CS(=O)(=O)C1COC(C(=O)N=[N+]=[N-])C1	-17.1	-16.3
CS(=O)(=O)C1COC(=C(N)O)C1	CS(=O)(=O)C1COC(C(N)=O)C1	-24.1	-24.4
CS(=O)(=O)C1COC(C(=N)O)C1	CS(=O)(=O)C1COC(C(N)=O)C1	-12.8	-13.4
CS(=O)(=O)C1COC(=CO)C1	CS(=O)(=O)C1COC(C=O)C1	-5.0	-4.8
CSC1CC(=C(O)O)CO1	CSC1CC(C(=O)O)CO1	-25.5	-24.6
CSC1CC(=CO)CO1	CSC1CC(C=O)CO1	-9.0	-8.9
C=C(O)NC1COC(SC)C1	CSC1CC(NC(C)=O)CO1	-24.2	-25.3
CSC1CC(N=C(C)O)CO1	CSC1CC(NC(C)=O)CO1	-13.5	-13.6
C=C(O)OC1COC(SC)C1	CSC1CC(OC(C)=O)CO1	-26.7	-27.4
C=C(O)NC1CC(SC)CO1	CSC1COC(NC(C)=O)C1	-23.8	-25.5
CSC1COC(N=C(C)O)C1	CSC1COC(NC(C)=O)C1	-9.1	-9.8
C=C(O)OC1CC(SC)CO1	CSC1COC(OC(C)=O)C1	-24.6	-25.5